**Isomers, calculated (gas phase, 298.15 K, machine-learned potential, ±0.9 kJ/mol)**

**C6H11F2NS**

| isomer | enthalpy above the lowest of these (kJ/mol) |
| --- | --- |
| C[C@@]1(S)CC[C@H](F)[C@@H](F)N1 | 10.8 |
| C[C@@]1(S)CC[C@@H](F)[C@H](F)N1 | 10.0 |
| C[C@@]1(S)CC[C@@H](F)[C@@H](F)N1 | 4.9 |
| C[C@@]1(S)CC[C@H](F)[C@H](F)N1 | 0.0 |

**C7H14N2O2S**

| isomer | enthalpy above the lowest of these (kJ/mol) |
| --- | --- |
| C=C[C@@H]1C[C@@H](S(C)(=O)=O)NCN1 | 11.3 |
| C=C[C@@H]1C[C@H](S(C)(=O)=O)NCN1 | 0.0 |

**C12H20O**

| isomer | enthalpy above the lowest of these (kJ/mol) |
| --- | --- |
| CC(C)(C)[C@@H]1CC[C@H](C2CC2)C1=O | 1.1 |
| CC(C)(C)[C@@H]1CC[C@@H](C2CC2)C1=O | 0.0 |